Bond lengths and angles, computed (gas phase, atoms numbered as in the SMILES, hydrogens last)

**C[S@@](=O)C=C=CCl**

bond	length (Å)
C1-S2	1.798
S2=O3	1.477
S2-C4	1.794
C4=C5	1.303
C5=C6	1.305
C6-Cl7	1.729
C1-H8	1.087
C1-H9	1.088
C1-H10	1.088
C4-H11	1.085
C6-H12	1.079

angle	value (degrees)
C1-S2-O3	106.3
C1-S2-C4	95.0
O3-S2-C4	106.4
S2-C4-C5	120.6
C4-C5-C6	177.1
C5-C6-Cl7	122.1

**C[S@@](=O)C=C=CS**

bond	length (Å)
C1-S2	1.800
S2=O3	1.475
S2-C4	1.798
C4=C5	1.303
C5=C6	1.307
C6-S7	1.758
C1-H8	1.087
C1-H9	1.089
C1-H10	1.088
C4-H11	1.084
C6-H12	1.082
S7-H13	1.337

angle	value (degrees)
C1-S2-O3	106.9
C1-S2-C4	95.3
O3-S2-C4	107.9
S2-C4-C5	119.3
C4-C5-C6	174.3
C5-C6-S7	125.9

**C[S@@](=O)C=C=C[Si](C)(C)C**

bond	length (Å)
C1-S2	1.798
S2=O3	1.481
S2-C4	1.779
C4=C5	1.310
C5=C6	1.304
C6-Si7	1.879
Si7-C8	1.866
Si7-C9	1.865
Si7-C10	1.859
C1-H11	1.088
C1-H12	1.088
C1-H13	1.087
C4-H14	1.084
C6-H15	1.087
C8-H16	1.091
C8-H17	1.091
C8-H18	1.090
C9-H19	1.090
C9-H20	1.091
C9-H21	1.091
C10-H22	1.091
C10-H23	1.091
C10-H24	1.091

angle	value (degrees)
C1-S2-O3	105.7
C1-S2-C4	96.0
O3-S2-C4	107.4
S2-C4-C5	118.7
C4-C5-C6	175.0
C5-C6-Si7	120.4
C6-Si7-C8	108.2
C6-Si7-C9	107.6
C6-Si7-C10	108.4
C8-Si7-C9	110.0
C8-Si7-C10	111.3
C9-Si7-C10	111.3

**CSC=C=CC(=O)O**

bond	length (Å)
C1-S2	1.795
S2-C3	1.751
C3=C4	1.306
C4=C5	1.313
C5-C6	1.478
C6=O7	1.205
C6-O8	1.348
C1-H9	1.087
C1-H10	1.088
C1-H11	1.087
C3-H12	1.082
C5-H13	1.082
O8-H14	0.965

angle	value (degrees)
C1-S2-C3	100.1
S2-C3-C4	125.6
C3-C4-C5	178.8
C4-C5-C6	123.2
C5-C6-O7	123.7
C5-C6-O8	113.4
O7-C6-O8	122.9